Conformers of ONc1cccc2cccc(/N=C\c3ccc4c(c3)CCS4)c12 (calculated, isolated molecules, atoms numbered as in the SMILES, hydrogens last, ±0.4 kJ/mol)

conformer: shape | ΔE (kJ/mol)
1: H24-O1-N2-C3 -94°; O1-N2-C3-C4 -114°; C10-C11-N12-C13 -68°; N12-C13-C14-C15 157°; hydrogen bond O1-H···N12 1.87 Å | 0.0
2: H24-O1-N2-C3 -121°; O1-N2-C3-C4 24°; C10-C11-N12-C13 65°; N12-C13-C14-C15 -154°; hydrogen bond N2-H···N12 2.02 Å | 2.1
3: H24-O1-N2-C3 94°; O1-N2-C3-C4 114°; C10-C11-N12-C13 68°; N12-C13-C14-C15 27°; hydrogen bond O1-H···N12 1.87 Å | 2.6
4: H24-O1-N2-C3 121°; O1-N2-C3-C4 -24°; C10-C11-N12-C13 -67°; N12-C13-C14-C15 -27°; hydrogen bond N2-H···N12 2.03 Å | 4.5